Enthalpies of homolysis (calculated, gas phase, 298.15 K, some bonds left out, ±2 kJ/mol):

CC(=O)COCBr:

bond  radicals formed                        enthalpy of homolysis (kJ/mol)
C-C   methyl radical ([CH3]) + O=[C]COCBr    355.5
C-C   acetyl radical (C[C]=O) + [CH2]OCBr    336.1
C-O   [CH2]C(C)=O + [O]CBr                   328.5
C-O   CC(=O)C[O] + [CH2]Br                   359.2
C-Br  [CH2]OCC(C)=O + bromine atom ([Br])    289.6
C-H   [CH2]C(=O)COCBr + hydrogen atom ([H])  401.3
C-H   CC(=O)[CH]OCBr + hydrogen atom ([H])   365.5
C-H   CC(=O)CO[CH]Br + hydrogen atom ([H])   407.6

CC(CCC(F)(F)F)C(=O)O:

bond  radicals formed                                 enthalpy of homolysis (kJ/mol)
C-C   methyl radical ([CH3]) + O=C(O)[CH]CCC(F)(F)F   351.0
C-C   C[CH]C(=O)O + [CH2]CC(F)(F)F                    345.7
C-C   [CH2]C(C)C(=O)O + [CH2]C(F)(F)F                 391.4
C-C   [CH2]CC(C)C(=O)O + F[C](F)F                     425.6
C-F   CC(CC[C](F)F)C(=O)O + fluorine atom ([F])       533.2
C-C   C[CH]CCC(F)(F)F + O=[C]O                        381.4
C-O   CC([C]=O)CCC(F)(F)F + hydroxyl radical ([OH])   459.1
C-H   [CH2]C(CCC(F)(F)F)C(=O)O + hydrogen atom ([H])  428.4
C-H   C[C](CCC(F)(F)F)C(=O)O + hydrogen atom ([H])    379.1
C-H   CC([CH]CC(F)(F)F)C(=O)O + hydrogen atom ([H])   421.7
C-H   CC(C[CH]C(F)(F)F)C(=O)O + hydrogen atom ([H])   426.4
O-H   CC(CCC(F)(F)F)C([O])=O + hydrogen atom ([H])    461.1

NN1CCN(C(F)(F)F)CC1:

bond  radicals formed                               enthalpy of homolysis (kJ/mol)
N-N   amino radical ([NH2]) + FC(F)(F)N1CC[N]CC1    272.1
C-N   NN1CC[N]CC1 + F[C](F)F                        408.2
C-F   NN1CCN([C](F)F)CC1 + fluorine atom ([F])      526.4
N-H   [NH]N1CCN(C(F)(F)F)CC1 + hydrogen atom ([H])  344.9
C-H   NN1[CH]CN(C(F)(F)F)CC1 + hydrogen atom ([H])  395.1
C-H   NN1C[CH]N(C(F)(F)F)CC1 + hydrogen atom ([H])  403.8

COCO[SiH3]:

bond  radicals formed                        enthalpy of homolysis (kJ/mol)
C-O   methyl radical ([CH3]) + [O]CO[SiH3]   344.5
C-O   methoxy radical (C[O]) + [CH2]O[SiH3]  375.2
C-O   [CH2]OC + [O][SiH3]                    415.8
O-Si  COC[O] + [SiH3]                        466.9
C-H   [CH2]OCO[SiH3] + hydrogen atom ([H])   407.9
C-H   CO[CH]O[SiH3] + hydrogen atom ([H])    407.2
Si-H  COCO[SiH2] + hydrogen atom ([H])       389.7

NCCC#CCC(N)=O:

bond  radicals formed                           enthalpy of homolysis (kJ/mol)
C-N   amino radical ([NH2]) + [CH2]CC#CCC(N)=O  372.4
C-C   [CH2]N + [CH2]C#CCC(N)=O                  309.3
C-C   [CH2]CN + [C]#CCC(N)=O                    535.6
C-C   [C]#CCCN + [CH2]C(N)=O                    516.0
C-C   [CH2]C#CCCN + N[C]=O                      327.8
C-N   NCCC#CC[C]=O + amino radical ([NH2])      428.0
N-H   [NH]CCC#CCC(N)=O + hydrogen atom ([H])    419.8
C-H   N[CH]CC#CCC(N)=O + hydrogen atom ([H])    392.3
C-H   NC[CH]C#CCC(N)=O + hydrogen atom ([H])    372.5
C-H   NCCC#C[CH]C(N)=O + hydrogen atom ([H])    360.3
N-H   [NH]C(=O)CC#CCCN + hydrogen atom ([H])    482.1

CS(=O)C(O)(O)COC(F)(F)F:

bond  radicals formed                                    enthalpy of homolysis (kJ/mol)
C-S   methyl radical ([CH3]) + O=[S]C(O)(O)COC(F)(F)F    241.2
C-S   C[S]=O + O[C](O)COC(F)(F)F                         220.4
C-O   CS(=O)[C](O)COC(F)(F)F + hydroxyl radical ([OH])   400.4
C-C   CS(=O)[C](O)O + [CH2]OC(F)(F)F                     360.3
C-O   [CH2]C(O)(O)S(C)=O + [O]C(F)(F)F                   398.3
C-O   CS(=O)C(O)(O)C[O] + F[C](F)F                       434.2
C-F   CS(=O)C(O)(O)CO[C](F)F + fluorine atom ([F])       536.3
C-H   [CH2]S(=O)C(O)(O)COC(F)(F)F + hydrogen atom ([H])  422.2
C-H   CS(=O)C(O)(O)[CH]OC(F)(F)F + hydrogen atom ([H])   414.5

COC1(O)Cc2c(OC(F)(F)F)cnc(C)c2C1CCO:

bond  radicals formed                                                   enthalpy of homolysis (kJ/mol)
C-O   methyl radical ([CH3]) + Cc1ncc(OC(F)(F)F)c2c1C(CCO)C([O])(O)C2   351.2
C-O   methoxy radical (C[O]) + Cc1ncc(OC(F)(F)F)c2c1C(CCO)[C](O)C2      373.3
C-O   CO[C]1Cc2c(OC(F)(F)F)cnc(C)c2C1CCO + hydroxyl radical ([OH])      420.2
C-O   COC1(O)Cc2[c]cnc(C)c2C1CCO + [O]C(F)(F)F                          458.8
C-O   COC1(O)Cc2c([O])cnc(C)c2C1CCO + F[C](F)F                          331.2
C-F   COC1(O)Cc2c(O[C](F)F)cnc(C)c2C1CCO + fluorine atom ([F])          531.0
C-C   COC1(O)Cc2c([c]ncc2OC(F)(F)F)C1CCO + methyl radical ([CH3])       413.2
C-C   COC1(O)[CH]c2c(C)ncc(OC(F)(F)F)c2C1 + [CH2]CO                     338.6
C-C   [CH2]C1c2c(C)ncc(OC(F)(F)F)c2CC1(O)OC + [CH2]O                    370.0
C-O   [CH2]CC1c2c(C)ncc(OC(F)(F)F)c2CC1(O)OC + hydroxyl radical ([OH])  406.7
C-H   [CH2]OC1(O)Cc2c(OC(F)(F)F)cnc(C)c2C1CCO + hydrogen atom ([H])     412.9
O-H   COC1([O])Cc2c(OC(F)(F)F)cnc(C)c2C1CCO + hydrogen atom ([H])       449.3
C-H   COC1(O)[CH]c2c(OC(F)(F)F)cnc(C)c2C1CCO + hydrogen atom ([H])      377.1
C-H   COC1(O)Cc2c(OC(F)(F)F)[c]nc(C)c2C1CCO + hydrogen atom ([H])       446.8
C-H   [CH2]c1ncc(OC(F)(F)F)c2c1C(CCO)C(O)(OC)C2 + hydrogen atom ([H])   381.3
C-H   COC1(O)Cc2c(OC(F)(F)F)cnc(C)c2[C]1CCO + hydrogen atom ([H])       359.9
C-H   COC1(O)Cc2c(OC(F)(F)F)cnc(C)c2C1[CH]CO + hydrogen atom ([H])      411.5
C-H   COC1(O)Cc2c(OC(F)(F)F)cnc(C)c2C1C[CH]O + hydrogen atom ([H])      404.6
O-H   COC1(O)Cc2c(OC(F)(F)F)cnc(C)c2C1CC[O] + hydrogen atom ([H])       445.1

C=C(C#N)COC=C[Si](C)(C)C:

bond  radicals formed                                     enthalpy of homolysis (kJ/mol)
C-C   C=[C]COC=C[Si](C)(C)C + [C]#N                       546.3
C-C   C=[C]C#N + [CH2]OC=C[Si](C)(C)C                     394.7
C-O   [CH2]C(=C)C#N + C[Si](C)(C)C=C[O]                   214.0
C-O   C=C(C#N)C[O] + [CH]=C[Si](C)(C)C                    416.5
C-Si  [CH]=COCC(=C)C#N + C[Si](C)C                        443.6
C-Si  C=C(C#N)COC=C[Si](C)C + methyl radical ([CH3])      383.4
C-H   [CH]=C(C#N)COC=C[Si](C)(C)C + hydrogen atom ([H])   477.0
C-H   C=C(C#N)[CH]OC=C[Si](C)(C)C + hydrogen atom ([H])   347.1
C-H   C=C(C#N)CO[C]=C[Si](C)(C)C + hydrogen atom ([H])    451.8
C-H   C=C(C#N)COC=[C][Si](C)(C)C + hydrogen atom ([H])    434.4
C-H   [CH2][Si](C)(C)C=COCC(=C)C#N + hydrogen atom ([H])  424.1